# Geometry, computed (gas phase, Å, at the energy minimum)

## O=Cc1nccnc1CNc1ccccc1, C12H11N3O

27
O=Cc1nccnc1CNc1ccccc1 C12H11N3O
H 1.191 -2.927 -3.064
H -1.704 2.357 -0.457
H 2.128 1.274 3.722
H -0.468 1.199 -1.940
C -0.431 1.374 0.956
H -0.141 0.239 3.988
N -0.768 0.765 2.097
H -2.358 0.888 0.265
C -0.640 -0.701 -1.269
H -1.022 -3.538 0.546
C 1.289 2.768 -0.346
C 0.128 -3.404 -1.259
C -1.460 1.341 -0.153
N -1.043 0.631 -1.340
N 1.737 1.954 1.815
C 0.829 1.986 0.833
C 0.180 -1.218 -2.281
C 0.557 -2.551 -2.274
C -1.062 -1.555 -0.246
H 2.298 3.184 -0.208
H 0.513 -0.563 -3.077
C -0.681 -2.893 -0.252
C 0.140 0.737 3.070
H -1.682 -1.183 0.557
O 0.651 2.960 -1.357
H 0.422 -4.443 -1.254
C 1.396 1.316 2.928

Rotational constants (GHz): 0.843, 0.410, 0.340

## O=Cc1ncnc(F)n1, C4H2FN3O

11
O=Cc1ncnc(F)n1 C4H2FN3O
C -0.193 0.103 -0.612
N 0.595 -0.317 1.888
C 0.259 -1.305 1.065
C -0.647 0.301 -2.036
F 0.821 1.889 2.099
N 0.118 1.178 0.110
C 0.498 0.878 1.332
H -0.877 -0.639 -2.557
H 0.318 -2.310 1.457
O -0.748 1.383 -2.548
N -0.144 -1.161 -0.198

Rotational constants (GHz): 3.255, 1.370, 0.964

## O=Cc1ncon1, C3H2N2O2

9
O=Cc1ncon1 C3H2N2O2
H -1.187 1.464 1.639
O -2.518 0.403 0.547
N -0.191 -0.755 -0.822
C 1.074 -0.897 -1.024
C -0.193 0.172 0.195
O 1.855 -0.150 -0.233
N 0.991 0.566 0.583
H 1.570 -1.533 -1.736
C -1.401 0.729 0.851

Rotational constants (GHz): 8.877, 2.116, 1.709

## O=Cc1ncsc1C(=O)c1ncncn1, C8H4N4O2S

19
O=Cc1ncsc1C(=O)c1ncncn1 C8H4N4O2S
N -1.078 -0.860 0.762
H -0.929 2.449 -1.657
O -0.330 1.940 0.207
S 1.892 -1.186 -2.383
C -2.041 -0.758 1.678
H -0.416 0.163 4.298
C 0.396 0.733 -1.705
H 1.428 -0.244 -4.595
N -1.872 -0.390 2.944
O 2.296 -1.314 0.603
N 0.450 -0.248 2.475
C 1.225 -0.117 -3.544
N 0.474 0.835 -3.068
C 1.091 -0.317 -1.146
C -0.353 1.788 -0.993
C -0.605 -0.145 3.279
C 1.281 -0.755 0.258
C 0.138 -0.585 1.229
H -3.048 -0.989 1.359

Rotational constants (GHz): 1.171, 0.408, 0.348

## O=Cc1nnc(B(O)O)c(C#CNO)n1, C6H5BN4O4

20
O=Cc1nnc(B(O)O)c(C#CNO)n1 C6H5BN4O4
C -3.695 -1.703 -0.732
O 2.598 -1.979 -1.121
H -3.900 -2.667 -1.221
O -4.563 -0.973 -0.332
H 1.967 -2.629 -1.454
C -2.230 -1.391 -0.616
C 0.261 2.196 1.124
C -0.098 1.153 0.629
H 2.487 3.546 2.195
N 0.668 3.303 1.763
H 0.063 4.100 1.625
N -0.128 -2.120 -1.064
B 1.937 -0.961 -0.525
O 2.598 0.077 0.037
N -1.863 -0.249 -0.035
H 3.549 -0.015 -0.062
N -1.440 -2.329 -1.130
C 0.353 -1.012 -0.499
C -0.548 -0.047 0.028
O 1.984 3.700 1.390

Rotational constants (GHz): 0.764, 0.389, 0.258

## O=Cc1nnc(/C=C/C(=O)Nc2ccc3ccccc3c2)[nH]1, C16H12N4O2

34
O=Cc1nnc(/C=C/C(=O)Nc2ccc3ccccc3c2)[nH]1 C16H12N4O2
H -2.004 -2.604 0.552
H 3.453 3.555 -1.216
N 0.681 0.039 -0.597
N -0.559 -4.925 -1.490
C -1.981 -6.391 -0.793
H -2.989 -5.102 0.539
H -0.259 6.297 2.488
C 0.258 2.180 0.521
N -2.258 -5.234 -0.140
H 2.734 1.245 -1.604
N -0.962 -6.222 -1.609
C -0.343 -2.111 -0.603
C -0.342 -0.714 -0.094
H -2.391 -8.483 -1.195
C -1.274 -2.962 -0.164
H 1.784 7.188 1.393
C 0.318 5.660 1.832
C 2.564 3.176 -0.731
C -1.347 -4.340 -0.602
H 0.403 -2.437 -1.317
O -3.663 -7.693 0.177
C 0.663 3.519 0.752
H -0.625 1.795 1.002
C -2.732 -7.629 -0.596
C 2.218 5.368 0.374
C 2.162 1.888 -0.946
C 0.999 1.378 -0.314
C -0.081 4.367 1.609
H 3.108 5.751 -0.107
H -0.970 3.975 2.085
C 1.828 4.031 0.127
O -1.175 -0.304 0.695
H 1.301 -0.428 -1.236
C 1.480 6.167 1.209

Rotational constants (GHz): 1.314, 0.076, 0.072